**Bond dissociation enthalpies of C#CCc1ncccn1 (calculated, gas phase, 298.15 K, ±2 kJ/mol)**

| bond | radicals formed | bond dissociation enthalpy (kJ/mol) |
| --- | --- | --- |
| C-H | [C]#CCc1ncccn1 + hydrogen atom ([H]) | 558 |
| C-H | C#CCc1nc[c]cn1 + hydrogen atom ([H]) | 480 |
| C-C | [C]#C + [CH2]c1ncccn1 | 475 |
| C-H | C#CCc1n[c]ccn1 + hydrogen atom ([H]) | 446 |
| C-C | C#C[CH2] + [c]1ncccn1 | 372 |
| C-H | C#C[CH]c1ncccn1 + hydrogen atom ([H]) | 343 |